## Computed bonds broken and formed (gas phase, 298.15 K, bond dissociation enthalpies in kJ/mol, ±3 kJ/mol)

CC(=O)Oc1cccc(OCC=O)c1 + F -> CC(=O)Oc1cccc(OCF)c1 + C=O: ΔH 48.6 kJ/mol
  broken: C-C in CC(=O)Oc1cccc(OCC=O)c1 330.5, F-H in F 570.3
  formed: C-F in CC(=O)Oc1cccc(OCF)c1 483.7, C-H in C=O 368.5